Conformers of C#CN(O)c1cc([C@H](O)[C@@]2(NO)SCC[C@H]2F)ncn1, calculated (gas phase, atoms numbered as in the SMILES, hydrogens last, machine-learned potential, ±0.004 eV):

| conformer | shape | energy above the lowest (eV) |
| --- | --- | --- |
| 1 | C2-N3-O4-H22 -176°; C2-N3-C5-C6 -4°; C6-C7-C8-O9 -97°; C7-C8-O9-H25 -90°; C7-C8-C10-N11 74°; hydrogen bond O4-H···N20 1.92 Å; hydrogen bond N11-H···N18 2.09 Å | 0.000 |
| 2 | C2-N3-O4-H22 178°; C2-N3-C5-C6 2°; C6-C7-C8-O9 -4°; C7-C8-O9-H25 165°; C7-C8-C10-N11 -73°; hydrogen bond O4-H···N20 1.91 Å; hydrogen bond N11-H···N18 2.12 Å | 0.026 |
| 3 | C2-N3-O4-H22 -98°; C2-N3-C5-C6 -161°; C6-C7-C8-O9 -171°; C7-C8-O9-H25 -5°; C7-C8-C10-N11 66°; hydrogen bond O9-H···N18 1.91 Å | 0.032 |
| 4 | C2-N3-O4-H22 173°; C2-N3-C5-C6 8°; C6-C7-C8-O9 -2°; C7-C8-O9-H25 -73°; C7-C8-C10-N11 51°; hydrogen bond O4-H···N20 1.91 Å; hydrogen bond O9-H···O12 2.03 Å | 0.052 |
| 5 | C2-N3-O4-H22 -173°; C2-N3-C5-C6 -9°; C6-C7-C8-O9 -155°; C7-C8-O9-H25 -32°; C7-C8-C10-N11 178°; hydrogen bond O4-H···N20 1.92 Å; hydrogen bond O9-H···N18 2.05 Å | 0.057 |